Geometry and vibrations (calculated, isolated molecules, Å, at the energy minimum)

**C=C[C@@H](O/C=C/[S@](C)=O)c1ccc([N+](=O)[O-])cc1, C12H13NO4S**

31
C=C[C@@H](O/C=C/[S@](C)=O)c1ccc([N+](=O)[O-])cc1
C -1.5423 -3.8647 0.5231
C -1.7906 -2.5584 0.5491
C -1.0109 -1.5620 -0.2512
O -1.9577 -0.8337 -1.0296
C -1.4637 -0.0335 -1.9995
C -0.1838 0.1733 -2.3175
S 0.1482 1.2493 -3.6857
C 1.0159 2.5039 -2.7330
O -1.1434 1.8477 -4.0950
C -0.2180 -0.6487 0.6613
C 1.0676 -1.0188 1.0509
C 1.8044 -0.2189 1.9125
C 1.2273 0.9536 2.3748
N 2.0012 1.8149 3.2777
O 3.1322 1.4561 3.5706
O 1.4671 2.8380 3.6788
C -0.0517 1.3448 2.0110
C -0.7742 0.5322 1.1480
H -0.7709 -4.2778 -0.1132
H -2.1030 -4.5541 1.1365
H -2.5658 -2.1466 1.1841
H -0.3257 -2.0903 -0.9214
H -2.2464 0.4738 -2.5469
H 0.6718 -0.2819 -1.8404
H 1.3110 3.2857 -3.4283
H 0.3308 2.8907 -1.9817
H 1.8962 2.0595 -2.2707
H 1.4972 -1.9397 0.6779
H 2.8029 -0.4827 2.2228
H -0.4578 2.2661 2.3972
H -1.7679 0.8222 0.8378

Vibrational wavenumbers, cm⁻¹: 22, 27, 40, 57, 58, 82, 93, 126, 155, 171, 202, 229, 233, 268, 291, 333, 350, 363, 383, 394, 416, 477, 513, 517, 532, 591, 636, 653, 693, 699, 720, 764, 769, 831, 837, 854, 870, 883, 950, 954, 962, 973, 986, 987, 1002, 1010, 1024, 1034, 1115, 1121, 1134, 1172, 1194, 1205, 1216, 1250, 1298, 1313, 1326, 1328, 1340, 1346, 1363, 1386, 1445, 1452, 1464, 1469, 1532, 1587, 1648, 1656, 1664, 1696, 3029, 3040, 3147, 3148, 3158, 3172, 3179, 3203, 3207, 3210, 3234, 3234, 3245
Zero-point energy: 147.2 kcal/mol
Entropy at 298.15 K (vibrations below 60 cm^-1 counted as 60): 575.6 J/(mol K)
Rotational constants (GHz): 0.439, 0.240, 0.173

**C=C[C@@H](O/C=C\[S@@](C)=O)c1ccc([N+](=O)[O-])cc1, C12H13NO4S**

31
C=C[C@@H](O/C=C\[S@@](C)=O)c1ccc([N+](=O)[O-])cc1
C -1.3348 0.3540 2.8400
C -0.0403 0.2020 2.5756
C 0.6208 0.5490 1.2737
O 1.3552 -0.6224 0.8859
C 2.2595 -0.4235 -0.0920
C 2.6833 -1.4073 -0.8908
S 1.9481 -3.0266 -0.9791
C 2.4423 -3.6053 0.6500
O 0.4707 -2.8918 -0.9459
C -0.3329 0.9740 0.1874
C -0.6584 2.3223 0.0477
C -1.5628 2.7328 -0.9211
C -2.1250 1.7672 -1.7419
N -3.0793 2.1923 -2.7750
O -3.2809 3.3919 -2.9003
O -3.6136 1.3223 -3.4455
C -1.8138 0.4213 -1.6299
C -0.9082 0.0227 -0.6540
H -1.7313 0.0940 3.8102
H -2.0254 0.7392 2.1032
H 0.6330 -0.1907 3.3281
H 1.3442 1.3559 1.4486
H 2.6488 0.5871 -0.1861
H 3.4440 -1.1982 -1.6277
H 3.5293 -3.6389 0.6939
H 2.0270 -4.6041 0.7603
H 2.0352 -2.9326 1.3997
H -0.2042 3.0572 0.7000
H -1.8292 3.7694 -1.0519
H -2.2706 -0.2924 -2.2970
H -0.6307 -1.0210 -0.5660

Vibrational wavenumbers, cm⁻¹: 30, 38, 42, 61, 63, 75, 92, 118, 153, 157, 213, 226, 236, 276, 309, 314, 337, 366, 404, 418, 448, 480, 500, 531, 566, 604, 636, 653, 696, 698, 718, 731, 768, 785, 835, 856, 873, 897, 939, 955, 964, 979, 982, 993, 1016, 1027, 1034, 1038, 1096, 1098, 1126, 1132, 1137, 1205, 1227, 1267, 1312, 1328, 1328, 1342, 1349, 1374, 1387, 1394, 1448, 1455, 1456, 1474, 1537, 1585, 1650, 1654, 1664, 1696, 2987, 3049, 3129, 3152, 3154, 3169, 3170, 3176, 3179, 3215, 3234, 3235, 3249
Zero-point energy: 147.2 kcal/mol
Entropy at 298.15 K (vibrations below 60 cm^-1 counted as 60): 574.4 J/(mol K)
Rotational constants (GHz): 0.617, 0.212, 0.178

**C=C[C@@H](O/C=C\[S@](C)=O)c1ccc([N+](=O)[O-])cc1, C12H13NO4S**

31
C=C[C@@H](O/C=C\[S@](C)=O)c1ccc([N+](=O)[O-])cc1
C -2.6376 -2.3132 0.0597
C -1.5375 -1.6257 -0.2381
C -0.7820 -0.8168 0.7735
O 0.6041 -1.2046 0.7814
C 0.8299 -2.5236 0.9546
C 1.7610 -3.1623 0.2421
S 2.5249 -2.4536 -1.2032
C 3.5848 -1.2697 -0.3618
O 1.5124 -1.6577 -1.9442
C -0.7943 0.6464 0.4247
C -1.5801 1.5378 1.1484
C -1.6166 2.8832 0.8055
C -0.8519 3.3063 -0.2688
N -0.8792 4.7283 -0.6353
O -0.1833 5.0854 -1.5742
O -1.5966 5.4694 0.0212
C -0.0627 2.4386 -1.0105
C -0.0376 1.0967 -0.6597
H -3.1706 -2.8725 -0.6947
H -3.0383 -2.3263 1.0653
H -1.1218 -1.6164 -1.2397
H -1.2067 -0.9727 1.7707
H 0.2354 -3.0263 1.7126
H 1.9798 -4.2017 0.4352
H 4.1121 -0.7202 -1.1382
H 4.2911 -1.8132 0.2629
H 2.9633 -0.6040 0.2313
H -2.1658 1.1839 1.9861
H -2.2129 3.5960 1.3522
H 0.5107 2.8176 -1.8416
H 0.5661 0.3909 -1.2176

Vibrational wavenumbers, cm⁻¹: 32, 35, 40, 56, 63, 73, 90, 122, 140, 192, 215, 228, 243, 272, 292, 319, 341, 377, 383, 407, 418, 473, 512, 526, 535, 629, 637, 649, 697, 705, 717, 744, 767, 786, 849, 857, 877, 896, 936, 944, 951, 956, 980, 984, 1024, 1026, 1035, 1036, 1087, 1122, 1127, 1132, 1168, 1202, 1227, 1252, 1302, 1315, 1324, 1329, 1345, 1361, 1386, 1387, 1450, 1455, 1463, 1474, 1536, 1585, 1652, 1655, 1658, 1690, 3020, 3047, 3132, 3143, 3152, 3166, 3168, 3174, 3185, 3215, 3233, 3236, 3240
Zero-point energy: 147.0 kcal/mol
Entropy at 298.15 K (vibrations below 60 cm^-1 counted as 60): 574.8 J/(mol K)
Rotational constants (GHz): 0.674, 0.197, 0.167

**NS(=O)(=O)[C@@]12NCC[C@@H]1[C@@H]1[C@@H](/C=N\O)CCS[C@@H]1N2, C10H18N4O3S2**

37
NS(=O)(=O)[C@@]12NCC[C@@H]1[C@@H]1[C@@H](/C=N\O)CCS[C@@H]1N2
N 1.4515 3.0291 -1.4745
S 0.0232 2.4670 -2.0835
O -0.9529 3.5057 -1.9197
O 0.2964 1.9055 -3.3728
C -0.4654 1.1276 -0.9413
N -1.7064 0.5637 -1.3958
C -1.4164 -0.4516 -2.4122
C -0.1012 -1.0808 -1.9230
C 0.5336 -0.0470 -0.9783
C 0.7641 -0.3559 0.5248
C -0.3112 -1.2667 1.1531
C -0.1991 -2.7162 0.7513
N 0.7704 -3.5343 0.8969
O 1.9022 -2.9281 1.4723
C -0.3506 -1.2187 2.6912
C -0.6582 0.1678 3.2229
S 0.6849 1.3090 2.8484
C 0.7189 1.0811 1.0710
N -0.4712 1.6166 0.4115
H 2.1945 2.9200 -2.1501
H 1.3612 3.9837 -1.1566
H -2.3932 1.2548 -1.6664
H -2.2310 -1.1737 -2.4449
H -1.2866 -0.0255 -3.4079
H -0.2887 -2.0202 -1.4146
H 0.5579 -1.2952 -2.7605
H 1.4863 0.2988 -1.3791
H 1.7486 -0.7838 0.6902
H -1.2816 -0.9159 0.7920
H -1.0729 -3.2009 0.3302
H 2.5167 -3.6634 1.5203
H -1.1273 -1.9097 3.0286
H 0.5994 -1.5677 3.0946
H -0.7457 0.1599 4.3082
H -1.5854 0.5566 2.8022
H 1.6349 1.5947 0.7582
H -0.5999 2.6135 0.5134

Vibrational wavenumbers, cm⁻¹: 18, 47, 61, 69, 110, 136, 154, 187, 190, 215, 226, 231, 243, 277, 295, 315, 320, 346, 381, 403, 416, 424, 454, 458, 510, 547, 582, 594, 604, 626, 654, 666, 697, 717, 764, 780, 823, 834, 850, 868, 888, 899, 903, 920, 943, 961, 972, 982, 1006, 1032, 1065, 1068, 1079, 1087, 1099, 1115, 1157, 1172, 1177, 1198, 1212, 1221, 1244, 1252, 1262, 1282, 1307, 1314, 1326, 1328, 1333, 1341, 1348, 1363, 1369, 1380, 1383, 1395, 1420, 1424, 1465, 1470, 1490, 1505, 1539, 1592, 1706, 3005, 3032, 3045, 3046, 3058, 3075, 3091, 3100, 3102, 3118, 3133, 3156, 3157, 3530, 3550, 3563, 3642, 3844
Zero-point energy: 190.6 kcal/mol
Entropy at 298.15 K (vibrations below 60 cm^-1 counted as 60): 565.0 J/(mol K)
Rotational constants (GHz): 0.524, 0.260, 0.208

**NS(=O)(=O)[C@@]12NCC[C@@H]1[C@@H]1[C@H](/C=N\O)CCS[C@@H]1N2, C10H18N4O3S2**

37
NS(=O)(=O)[C@@]12NCC[C@@H]1[C@@H]1[C@H](/C=N\O)CCS[C@@H]1N2
N -0.7287 2.8563 -2.8095
S -1.6983 2.0459 -1.7377
O -2.4680 1.0994 -2.4900
O -2.3365 3.0260 -0.9108
C -0.4606 1.1459 -0.7284
N 0.4021 2.0568 -0.0425
C -0.2041 2.4189 1.2415
C -0.8700 1.1127 1.6903
C -1.2161 0.3750 0.3867
C -0.7921 -1.0996 0.1792
C 0.3816 -1.5938 1.0435
C 1.5791 -0.6827 1.1127
N 2.3981 -0.6161 2.0908
O 2.0262 -1.4893 3.1377
C 0.8573 -2.9836 0.5921
C 1.4585 -2.9533 -0.8028
S 0.2189 -2.5568 -2.0553
C -0.5530 -1.1050 -1.3362
N 0.1980 0.1411 -1.5278
H -0.8393 3.8552 -2.7025
H -0.9229 2.5599 -3.7560
H 0.7233 2.8319 -0.6047
H 0.5739 2.7390 1.9326
H -0.9458 3.2138 1.1440
H -1.7598 1.3064 2.2844
H -0.1812 0.5346 2.3007
H -2.2881 0.4352 0.1975
H -1.6318 -1.7603 0.3987
H 0.0049 -1.6983 2.0617
H 1.8191 -0.0204 0.2934
H 2.7080 -1.3137 3.7891
H 0.0171 -3.6811 0.6097
H 1.6046 -3.3350 1.3047
H 2.2877 -2.2488 -0.8602
H 1.8331 -3.9357 -1.0870
H -1.5241 -1.0675 -1.8400
H 0.3286 0.3871 -2.4997

Vibrational wavenumbers, cm⁻¹: 37, 44, 74, 79, 91, 154, 167, 194, 201, 211, 225, 230, 258, 270, 283, 340, 344, 356, 386, 410, 421, 426, 462, 490, 507, 544, 583, 599, 601, 649, 665, 676, 683, 695, 747, 793, 811, 830, 845, 868, 895, 902, 908, 932, 943, 954, 964, 976, 994, 1015, 1070, 1072, 1080, 1091, 1108, 1129, 1156, 1170, 1177, 1193, 1213, 1222, 1240, 1250, 1270, 1276, 1308, 1314, 1319, 1330, 1334, 1337, 1350, 1356, 1367, 1377, 1387, 1394, 1414, 1422, 1461, 1480, 1486, 1507, 1532, 1594, 1696, 3022, 3038, 3041, 3059, 3061, 3070, 3078, 3089, 3093, 3097, 3114, 3139, 3213, 3526, 3551, 3565, 3634, 3847
Zero-point energy: 190.8 kcal/mol
Entropy at 298.15 K (vibrations below 60 cm^-1 counted as 60): 559.6 J/(mol K)
Rotational constants (GHz): 0.525, 0.273, 0.206

**Clc1ccc(C2C=CNC=C2)cc1, C11H10ClN**

23
Clc1ccc(C2C=CNC=C2)cc1
Cl 4.4871 -2.2215 -0.0198
C 2.9383 -1.4770 -0.2472
C 2.4079 -1.3814 -1.5239
C 1.1604 -0.7868 -1.6920
C 0.4461 -0.2917 -0.6057
C -0.9212 0.3463 -0.7856
C -0.9204 1.7855 -0.3317
C -1.5260 2.1867 0.7914
N -2.2368 1.3140 1.6068
C -2.5468 0.0618 1.0895
C -1.9788 -0.4145 -0.0238
C 1.0061 -0.3982 0.6684
C 2.2477 -0.9879 0.8560
H 2.9605 -1.7664 -2.3680
H 0.7395 -0.7109 -2.6867
H -1.1465 0.3058 -1.8560
H -0.3681 2.5100 -0.9125
H -1.4872 3.2108 1.1309
H -2.8861 1.7168 2.2554
H -3.2702 -0.5069 1.6544
H -2.2474 -1.4043 -0.3634
H 0.4601 -0.0168 1.5222
H 2.6818 -1.0737 1.8412

Vibrational wavenumbers, cm⁻¹: 24, 52, 73, 178, 178, 253, 331, 344, 400, 414, 436, 458, 517, 551, 610, 624, 641, 704, 728, 749, 755, 839, 842, 849, 920, 941, 947, 960, 981, 987, 1016, 1032, 1039, 1118, 1121, 1138, 1195, 1219, 1224, 1240, 1269, 1316, 1341, 1356, 1395, 1438, 1453, 1508, 1527, 1623, 1642, 1680, 1731, 3007, 3173, 3177, 3192, 3193, 3209, 3210, 3215, 3216, 3665
Zero-point energy: 114.6 kcal/mol
Entropy at 298.15 K (vibrations below 60 cm^-1 counted as 60): 435.6 J/(mol K)
Rotational constants (GHz): 2.055, 0.330, 0.316